Geometry, calculated (isolated molecules, Å, at the energy minimum)

17
C4H10N2O
C -0.451 -0.584 0.190
C 0.075 -1.972 -0.102
N -0.790 -3.073 0.269
H -0.990 -3.006 1.260
H 0.179 3.769 0.051
H -1.690 -2.939 -0.175
H 0.293 -2.037 -1.171
H 1.037 -2.090 0.402
H 1.662 2.817 0.282
H 0.881 2.874 -1.315
C 0.700 2.862 -0.236
H -1.773 0.572 0.836
O -0.121 1.774 0.127
H 1.428 0.426 0.329
C 0.470 0.545 -0.195
H 0.683 0.487 -1.271
N -1.593 -0.425 0.720
SMILES: COCC(=N)CN

18
C5H6F3NO2S
O 0.384 0.141 -4.034
F 0.094 -2.579 2.426
H 1.282 0.962 -0.038
O -0.502 1.349 -2.352
H -0.004 1.941 1.898
H -1.359 -0.591 -0.149
C 0.529 -0.820 0.965
H 0.175 0.955 -4.509
C -0.140 -1.273 2.225
H 1.495 -1.285 0.834
N -0.480 1.486 1.131
F -1.459 -1.107 2.231
C -0.004 0.337 -2.762
C 0.388 0.582 0.446
F 0.353 -0.624 3.290
H -0.809 2.193 0.489
S 0.345 -1.117 -1.822
C -0.287 -0.549 -0.271
SMILES: N[C@@H]1[C@@H](SC(=O)O)[C@@H]1C(F)(F)F

21
C8H8N4O
C 1.196 0.238 -0.962
N -0.261 1.050 1.655
H 0.246 -1.195 -3.878
N -1.652 2.701 1.720
C -0.426 -1.503 -0.568
H -1.135 -2.523 -2.316
C -0.483 -1.748 -1.938
O -0.073 -1.239 2.127
C -1.263 1.668 1.011
C 1.135 -0.008 -2.327
H 0.029 -1.027 3.059
H 1.745 0.571 -3.006
C 0.293 -1.002 -2.816
H 1.497 0.021 1.695
C 0.413 -0.508 -0.082
H 1.849 1.011 -0.578
H -1.021 -2.083 0.122
H -1.655 1.355 0.061
N -0.036 1.714 2.803
N -0.868 2.698 2.831
C 0.471 -0.189 1.387
SMILES: O[C@@H](c1ccccc1)n1cnnn1

20
C10H8F2
H 1.845 -2.689 -0.201
H 1.406 2.152 -0.723
C 0.204 -1.681 -1.431
C 0.495 0.399 0.109
H -1.879 -1.520 -1.709
C -0.460 2.104 2.074
C 0.793 1.760 0.079
H 0.546 3.681 1.045
F -0.925 2.930 3.028
H -0.951 -1.777 -3.197
C 1.012 -0.499 -0.964
H -1.390 0.394 2.953
H 1.643 0.010 -1.690
F -1.265 -3.404 -2.062
C -1.027 -2.046 -2.144
C -0.778 0.760 2.141
C 1.242 -1.966 -0.716
C -0.295 -0.088 1.153
C 0.319 2.625 1.059
H -0.535 -1.142 1.194
SMILES: FCC1=C[C@@H]1c1ccc(F)cc1